Calculated conformers (isolated molecules, atoms numbered as in the SMILES, hydrogens last, ±0.1 kcal/mol)

O[C@@H](Cl)c1ccccc1:

conformer: shape | ΔE (kcal/mol)
- 1: H10-O1-C2-Cl3 56°; O1-C2-C4-C5 -26° | 0.00
- 2: H10-O1-C2-Cl3 -78°; O1-C2-C4-C5 112° | 0.68

OB(O)N(O)c1nnn[nH]1:

- 1: H11-O1-B2-O3 -1°; O1-B2-O3-H12 -179°; O1-B2-N4-O5 -10°; B2-N4-O5-H13 58°; B2-N4-C6-N7 -5°; hydrogen bond O3-H···N7 1.96 Å | 0.00
- 2: H11-O1-B2-O3 0°; O1-B2-O3-H12 -180°; O1-B2-N4-O5 180°; B2-N4-O5-H13 -180°; B2-N4-C6-N7 180°; hydrogen bond O5-H···N7 2.04 Å; hydrogen bond N10-H···O1 2.28 Å | 1.49
- 3: H11-O1-B2-O3 0°; O1-B2-O3-H12 0°; O1-B2-N4-O5 0°; B2-N4-O5-H13 180°; B2-N4-C6-N7 -180°; hydrogen bond O5-H···N7 2.02 Å; hydrogen bond N10-H···O3 2.21 Å | 7.66

N#Cc1ccc(CC(=O)NCCF)cc1:

- 1: C5-C6-C7-C8 119°; C6-C7-C8-O9 78°; C7-C8-N10-C11 170°; C8-N10-C11-C12 -86°; N10-C11-C12-F13 -63° | 0.00
- 2: C5-C6-C7-C8 -64°; C6-C7-C8-O9 76°; C7-C8-N10-C11 170°; C8-N10-C11-C12 -91°; N10-C11-C12-F13 -62° | 0.02
- 3: C5-C6-C7-C8 -113°; C6-C7-C8-O9 -74°; C7-C8-N10-C11 -172°; C8-N10-C11-C12 94°; N10-C11-C12-F13 62° | 0.04
- 4: C5-C6-C7-C8 63°; C6-C7-C8-O9 -78°; C7-C8-N10-C11 179°; C8-N10-C11-C12 -93°; N10-C11-C12-F13 -63° | 0.18
- 5: C5-C6-C7-C8 121°; C6-C7-C8-O9 81°; C7-C8-N10-C11 179°; C8-N10-C11-C12 112°; N10-C11-C12-F13 61° | 0.27

CP(C)c1nc2c(S)cccc2n1/C=N/[C@@H]1CCOCS1:

- 1: C1-P2-C4-N5 105°; C6-C7-S8-H28 0°; C12-N13-C14-N15 -6°; C14-N15-C16-C17 124°; N15 on C16 equatorial | 0.00
- 2: C1-P2-C4-N5 100°; C6-C7-S8-H28 0°; C12-N13-C14-N15 -4°; C14-N15-C16-C17 -131°; N15 on C16 equatorial | 0.36
- 3: C1-P2-C4-N5 104°; C6-C7-S8-H28 1°; C12-N13-C14-N15 -170°; C14-N15-C16-C17 115°; N15 on C16 equatorial | 0.96
- 4: C1-P2-C4-N5 5°; C6-C7-S8-H28 0°; C12-N13-C14-N15 -169°; C14-N15-C16-C17 -134°; N15 on C16 equatorial | 1.99
- 5: C1-P2-C4-N5 -6°; C6-C7-S8-H28 -179°; C12-N13-C14-N15 -2°; C14-N15-C16-C17 -132°; N15 on C16 equatorial | 2.01

CP(C)c1nc2c(S)cccc2n1/C=N\[C@@H]1CCOCS1:

- 1: C1-P2-C4-N5 -95°; C6-C7-S8-H28 -1°; C12-N13-C14-N15 57°; C14-N15-C16-C17 -138°; N15 on C16 equatorial | 0.00
- 2: C1-P2-C4-N5 -84°; C6-C7-S8-H28 0°; C12-N13-C14-N15 51°; C14-N15-C16-C17 -178°; N15 on C16 equatorial | 0.85
- 3: C1-P2-C4-N5 -102°; C6-C7-S8-H28 -180°; C12-N13-C14-N15 48°; C14-N15-C16-C17 178°; N15 on C16 equatorial | 2.57
- 4: C1-P2-C4-N5 -99°; C6-C7-S8-H28 -179°; C12-N13-C14-N15 49°; C14-N15-C16-C17 -178°; N15 on C16 equatorial | 2.58
- 5: C1-P2-C4-N5 118°; C6-C7-S8-H28 1°; C12-N13-C14-N15 53°; C14-N15-C16-C17 -179°; N15 on C16 equatorial | 4.88

N#CCCC(=O)OC[C@@H]1CO1:

- 1: C2-C3-C4-C5 -179°; C3-C4-C5-O6 1°; C4-C5-O7-C8 -179°; C5-O7-C8-C9 79°; O7-C8-C9-C10 144° | 0.00
- 2: C2-C3-C4-C5 -179°; C3-C4-C5-O6 2°; C4-C5-O7-C8 -179°; C5-O7-C8-C9 -178°; O7-C8-C9-C10 151° | 0.14
- 3: C2-C3-C4-C5 -180°; C3-C4-C5-O6 2°; C4-C5-O7-C8 -180°; C5-O7-C8-C9 86°; O7-C8-C9-C10 -101° | 0.17
- 4: C2-C3-C4-C5 69°; C3-C4-C5-O6 21°; C4-C5-O7-C8 -179°; C5-O7-C8-C9 79°; O7-C8-C9-C10 146° | 0.36
- 5: C2-C3-C4-C5 -68°; C3-C4-C5-O6 -16°; C4-C5-O7-C8 180°; C5-O7-C8-C9 81°; O7-C8-C9-C10 148° | 0.50